Geometry and vibrations of CC(=O)N[C@H]1Cc2c(C(F)F)c[nH]c21, C9H10F2N2O (calculated, gas phase, Å, at the energy minimum)

Vibrational wavenumbers, cm⁻¹: 34, 35, 60, 61, 89, 111, 128, 163, 208, 297, 341, 353, 385, 447, 493, 499, 546, 584, 624, 642, 650, 683, 754, 760, 788, 826, 888, 933, 1011, 1021, 1038, 1061, 1069, 1093, 1097, 1114, 1172, 1186, 1210, 1241, 1254, 1279, 1336, 1369, 1372, 1407, 1417, 1462, 1480, 1480, 1491, 1521, 1543, 1570, 1626, 1729, 3055, 3057, 3060, 3098, 3119, 3142, 3148, 3257, 3663, 3672
Zero-point energy: 5.040 eV
Entropy at 298.15 K (vibrations below 60 cm^-1 counted as 60): 492.0 J/(mol K)
Rotational constants (GHz): 1.694, 0.338, 0.315

24
C9H10F2N2O
C -0.1003 -1.3942 -0.0067
H -0.3720 4.6600 -1.0773
H -1.5648 -1.5954 -1.6851
C -1.1065 0.3605 -0.6592
C -0.3943 -0.1952 0.5390
H -0.0018 -0.8931 -2.1718
O -0.4935 2.6312 0.7399
C -0.2679 2.6336 -0.4618
H 1.4028 -3.9145 1.9220
H -2.1838 0.4734 -0.5279
H 1.2420 4.1092 -0.6499
H 0.8901 -1.5987 3.1217
F 1.9248 -3.7381 0.0098
C -0.7106 -1.0087 -1.3525
C 0.4969 -1.3876 2.1423
N -0.5351 1.5557 -1.2390
C 0.4741 -2.1999 1.0178
F -0.0256 -4.4603 0.6499
H -0.3590 1.5937 -2.2257
C 0.3250 3.8290 -1.1622
N -0.0547 -0.1599 1.8546
H 0.5391 3.6458 -2.2128
C 0.9729 -3.5872 0.9764
H -0.0978 0.6407 2.4586